## Enthalpies of isomers, computed (gas phase, 298.15 K)

### C7H9F4NO3 (±1 kJ/mol)

isomer: enthalpy above the lowest of these (kJ/mol)
CC(=O)N1C[C@@H](OC(F)(F)F)CO[C@@H]1F: 0
CC(=O)N1C[C@@H](OC(F)(F)F)CO[C@H]1F: 0

### C12H19NSi (±1 kJ/mol)

C[Si](C)(C)C/C=C\c1ccc(N)cc1: 7
C[Si](C)(C)C/C=C/c1ccc(N)cc1: 0

### C8H10O3S2 (±2 kJ/mol)

C[S@@](=O)[C@@H](O)C(=O)Cc1cccs1: 57
CSCOS(=O)(=O)c1ccccc1: 7
COC(=O)CSSCc1ccco1: 0
C[S@@](=O)c1cccc(S(C)(=O)=O)c1: 64
C[S@@](=O)CC(=O)OCc1cccs1: 32

### C9H7Cl2N (±2 kJ/mol)

Cl/N=C/C=C/c1ccc(Cl)cc1: 127
Cl/C=C/C=N/c1ccc(Cl)cc1: 70
N#C[C@@H](CCl)c1ccc(Cl)cc1: 0

### C11H17N3O4S (±1.2 kJ/mol)

CC(=O)[C@@H]1N[C@H](S(C)(=O)=O)Cc2nc(CCO)[nH]c21: 0
CC(=O)[C@@H]1N[C@@H](S(C)(=O)=O)Cc2nc(CCO)[nH]c21: 0

### C9H15NO (±0.9 kJ/mol)

CN(C)[C@@H]1C=CCC[C@H]1C=O: 0
CN(C)[C@@H]1C=CCC[C@@H]1C=O: 4

### C11H10F2N4O2S (±1.3 kJ/mol)

O=C(Nc1cc2cnoc2nn1)[C@@H]1CSC[C@@H]1C(F)F: 4
O=C(Nc1cc2cnoc2nn1)[C@@H]1CSC[C@H]1C(F)F: 0

### C11H16N6OSi (±3 kJ/mol)

C[Si](C)(C)n1cnc(NC(=O)Nc2ccncc2)n1: 0
C=Cc1cnc([Si](C)(C)CNCc2nnon2)cn1: 518